**Calculated conformers (isolated molecules, atoms numbered as in the SMILES, hydrogens last, ±0.1 kcal/mol)**

**CN(C)[C@@H]1CCC[C@@H](F)O1**

conformer: shape, ΔE (kcal/mol)
- 1: C1-N2-C4-C5 -170°; N2 on C4 equatorial; F9 on C8 axial, 0.00
- 2: C1-N2-C4-C5 -177°; N2 on C4 equatorial; F9 on C8 axial, 2.85
- 3: C1-N2-C4-C5 -56°; N2 on C4 axial; F9 on C8 equatorial, 3.99
- 4: C1-N2-C4-C5 -173°, 4.92
- 5: C1-N2-C4-C5 -58°, 5.68

**CN(C)[C@@H]1CCC[C@H](F)O1**

- 1: C1-N2-C4-C5 64°; N2 on C4 equatorial; F9 on C8 equatorial, 0.00
- 2: C1-N2-C4-C5 60°, 1.24
- 3: C1-N2-C4-C5 -57°; N2 on C4 equatorial; F9 on C8 equatorial, 2.60
- 4: C1-N2-C4-C5 -75°, 4.07
- 5: C1-N2-C4-C5 -177°, 4.52